## Proton affinities (calculated, isolated molecules, 298.15 K, ±0.5 kcal/mol)

### C=CC=CC(=O)Cl

ion formed: atom, proton affinity (kcal/mol)
C=CC=CC(=[OH+])Cl: O, 192.6

### C=CC=CC(=O)F

C=CC=CC(=[OH+])F: O, 188.8

### C=CC=CC(=O)N(C)C

C=CC=CC(=[OH+])N(C)C: O, 223.0

### C=CC=CC(=O)Oc1ccccc1

C=CC=CC(=[OH+])Oc1ccccc1: O, 207.9

### C=CC=CC(=O)S(C)=O

C=CC=CC(=O)S(C)=[OH+]: O, 215.5
C=CC=CC(=[OH+])S(C)=O: O, 205.9

### C=CC=CC(=O)[SiH3]

C=CC=CC(=[OH+])[SiH3]: O, 207.2

### C=CC=CC(=O)[Si](C)(C)C

C=CC=CC(=[OH+])[Si](C)(C)C: O, 215.7

### C=CC=CC(=O)c1ccc(C)cc1

C=CC=CC(=[OH+])c1ccc(C)cc1: O, 216.7